## Geometry and vibrations (calculated, gas phase, Å, at the energy minimum)

### Cl[C@H]1CC[C@H]2OCN[C@@H]2N1, C6H11ClN2O

Frequencies (harmonic, cm-1): 98, 113, 179, 226, 317, 345, 392, 406, 462, 554, 567, 604, 683, 712, 798, 865, 880, 889, 921, 944, 1004, 1032, 1064, 1088, 1121, 1133, 1164, 1173, 1190, 1204, 1243, 1251, 1270, 1315, 1342, 1350, 1373, 1382, 1392, 1403, 1426, 1476, 1481, 1490, 1508, 1541, 2925, 3024, 3048, 3060, 3066, 3109, 3113, 3120, 3120, 3482, 3497
Zero-point energy: 472.1 kJ/mol
Entropy at 298.15 K (vibrations below 60 cm^-1 counted as 60): 381.5 J/(mol K)
Rotational constants (GHz): 2.175, 0.824, 0.721

21
C6H11ClN2O
Cl 0.98 -0.18 -2.90
C 0.73 1.03 -1.59
C -0.77 1.25 -1.40
C -1.47 0.11 -0.65
C -0.67 -0.10 0.61
O -1.06 -1.16 1.46
C 0.17 -1.69 2.03
N 1.30 -0.93 1.52
C 0.75 -0.46 0.25
N 1.47 0.60 -0.42
H 1.20 1.94 -1.96
H -0.88 2.17 -0.81
H -1.23 1.43 -2.36
H -2.51 0.37 -0.44
H -1.47 -0.81 -1.24
H -0.66 0.85 1.18
H 0.24 -2.73 1.72
H 0.12 -1.63 3.12
H 1.45 -0.13 2.12
H 0.72 -1.31 -0.43
H 1.60 1.40 0.19

### Cl[C@H]1CC[C@@H]2OCN[C@H]2N1, C6H11ClN2O

Frequencies (harmonic, cm-1): 98, 131, 214, 225, 262, 316, 368, 392, 463, 501, 568, 642, 715, 807, 841, 863, 909, 925, 943, 957, 995, 1028, 1047, 1109, 1132, 1143, 1176, 1180, 1194, 1216, 1245, 1264, 1283, 1310, 1339, 1354, 1367, 1374, 1399, 1420, 1435, 1467, 1477, 1489, 1507, 1540, 2937, 2980, 3009, 3050, 3062, 3066, 3110, 3118, 3120, 3493, 3514
Zero-point energy: 473.0 kJ/mol
Entropy at 298.15 K (vibrations below 60 cm^-1 counted as 60): 381.6 J/(mol K)
Rotational constants (GHz): 2.750, 0.693, 0.576

21
C6H11ClN2O
Cl 2.05 -0.79 2.91
C 1.37 -0.64 1.26
C 0.30 -1.71 1.04
C -0.38 -1.57 -0.33
C -0.86 -0.15 -0.39
O -1.43 0.29 -1.61
C -1.13 1.70 -1.71
N -0.30 2.09 -0.57
C 0.30 0.81 -0.23
N 0.84 0.70 1.11
H 2.22 -0.83 0.60
H -0.44 -1.61 1.83
H 0.77 -2.69 1.15
H -1.19 -2.29 -0.42
H 0.33 -1.76 -1.14
H -1.56 0.03 0.44
H -2.05 2.28 -1.72
H -0.59 1.84 -2.64
H -0.90 2.35 0.20
H 1.04 0.57 -1.01
H 1.59 1.37 1.24